Geometry (computed, isolated molecules, Å, at the energy minimum):

43
C14H20BrN5O3
H 1.9832 -2.1585 -2.9082
O 1.4365 -0.5729 -0.9090
C -2.3296 -2.2549 3.1728
H 0.1178 1.4056 -3.2666
C -1.4675 0.7860 1.0860
Br -3.4516 -3.7596 3.1854
C -0.7566 1.2271 -1.2881
C -1.4253 -2.0352 4.2090
O -0.2674 2.4735 -0.8123
N -0.6025 0.0182 3.2096
H 4.0283 0.8270 -2.1158
H 1.2515 0.8370 0.5942
H -3.2360 1.5729 1.3106
H -1.6884 3.5993 -1.8089
H -0.3863 -0.2217 -2.8128
C 0.7544 -0.0661 0.2225
H -1.7963 1.3533 -1.6038
C -2.3429 -1.3186 2.1682
C -0.6073 3.5571 -1.6478
C -0.7004 0.2485 -0.1171
C 1.4940 0.3912 -1.9697
N 2.3646 -0.0631 -3.0093
C 0.0833 0.6910 -2.4445
N -1.0839 -2.6604 5.3554
H 4.3924 -0.3081 -3.4191
H -0.9877 1.7005 1.4352
H -1.1816 -0.6796 -0.4430
H -1.4354 -3.5115 5.7560
O -2.7960 1.0441 0.6418
H -0.1082 3.4994 -2.6180
N -0.1105 -1.9649 5.9950
H 3.9163 -0.9183 -1.8213
H 2.6706 -1.5482 -4.4245
H 1.9295 1.3104 -1.5617
H 0.8241 -0.8317 0.9920
H -0.2843 4.4627 -1.1421
H 0.9794 -1.2478 -4.0554
N 0.1865 -0.9162 5.3062
C 3.7478 -0.1268 -2.5601
C -1.4626 -0.2048 2.2281
H -3.0215 -1.4048 1.3326
C 1.9724 -1.3253 -3.6195
C -0.6028 -0.9060 4.1780

Structure: CO[C@H]1C[C@H](N(C)C)OC[C@H]1[C@@H](O)c1cc(Br)c2[nH]nnc2n1